Calculated bond dissociation enthalpies (gas phase, 298.15 K, some bonds left out, machine-learned potential, ±1.8 kJ/mol)

**Nc1nc(S)cs1**

| bond | radicals formed | bond dissociation enthalpy (kJ/mol) |
| --- | --- | --- |
| C-H | Nc1nc(S)[c]s1 + [H] | 485 |
| C-S | Nc1n[c]cs1 + [SH] | 374 |
| N-H | [NH]c1nc(S)cs1 + [H] | 359 |
| S-H | Nc1nc([S])cs1 + [H] | 326 |

**Nc1nccs1**

| bond | radicals formed | bond dissociation enthalpy (kJ/mol) |
| --- | --- | --- |
| C-H | Nc1nc[c]s1 + [H] | 497 |
| C-H | Nc1n[c]cs1 + [H] | 478 |
| C-N | [NH2] + [c]1nccs1 | 442 |
| N-H | [NH]c1nccs1 + [H] | 366 |